**Calculated bonds broken and formed (isolated molecules, 298.15 K, bond dissociation enthalpies in kJ/mol, machine-learned potential, ±2 kJ/mol)**

OC(Cl)OC(F)(F)F + C (methane) -> CC(O)OC(F)(F)F + Cl (hydrogen chloride); broken C-Cl in OC(Cl)OC(F)(F)F 344.3, C-H in C (methane) 438.0; formed C-C in CC(O)OC(F)(F)F 389.2, Cl-H in Cl (hydrogen chloride) 431.1; ΔH 782.3 - 820.3 = -38.0 kJ/mol

C=C(C)C(O)S + [H][H] (hydrogen) -> OCS + C=CC (propene); broken C-C in C=C(C)C(O)S 387.3, H-H in [H][H] (hydrogen) 435.4; formed C-H in OCS 388.5, C-H in C=CC (propene) 450.4; ΔH 822.7 - 838.9 = -16.2 kJ/mol

CC(=O)NC(O)S + ClCl (chlorine) -> CC(=O)NC(O)(S)Cl + Cl (hydrogen chloride); broken C-H in CC(=O)NC(O)S 370.8, Cl-Cl in ClCl (chlorine) 242.0; formed C-Cl in CC(=O)NC(O)(S)Cl 308.1, H-Cl in Cl (hydrogen chloride) 431.1; ΔH 612.8 - 739.2 = -126.4 kJ/mol